Conformers of C#CC/C=N\N, computed (isolated molecules, atoms numbered as in the SMILES, hydrogens last, ±0.4 kJ/mol)

conformer: shape, relative energy (kJ/mol)
1: C2-C3-C4-N5 69°; C4-N5-N6-H11 -41°, 0.00
2: C2-C3-C4-N5 -175°; C4-N5-N6-H11 -161°, 2.95